A relaxed molecule, calculated positions (Å). Atoms in the order of the SMILES, hydrogens last

CC(C)C[C@H](C)OC(=O)CCO

30
CC(C)C[C@H](C)OC(=O)CCO
C 0.265 -2.151 3.328
C 0.207 -2.054 1.808
C -1.050 -2.740 1.284
C 0.281 -0.587 1.387
C 0.234 -0.352 -0.110
C 1.360 -1.018 -0.873
O 0.340 1.088 -0.270
C -0.161 1.603 -1.395
O -0.675 0.941 -2.271
C -0.028 3.101 -1.432
C -0.341 3.660 -2.809
O -1.681 3.429 -3.186
H 1.161 -1.670 3.722
H 0.266 -3.191 3.653
H -0.602 -1.661 3.774
H 1.079 -2.575 1.405
H -1.081 -2.773 0.195
H -1.942 -2.212 1.628
H -1.108 -3.765 1.648
H -0.550 -0.044 1.846
H 1.203 -0.145 1.773
H -0.726 -0.652 -0.526
H 1.323 -0.736 -1.923
H 1.269 -2.101 -0.810
H 2.323 -0.725 -0.455
H -0.718 3.514 -0.695
H 0.982 3.368 -1.114
H -0.199 4.738 -2.805
H 0.350 3.234 -3.543
H -1.780 2.473 -3.229